Geometry, computed (gas phase, Å, at the energy minimum)

32
C15H14O3
H -1.1566 -5.1112 -0.0933
C 2.1063 2.3457 -0.6806
H -2.6317 -5.5146 -0.9977
H -2.7556 -4.7064 0.5795
H 1.8896 0.5196 2.2436
H -1.7237 1.4397 2.6950
O -0.0283 1.2223 3.7522
H 4.0590 2.8521 -1.4907
C -0.5975 -0.1452 0.7234
C -2.1700 -4.7885 -0.3376
C -0.5904 -1.3432 1.4289
C -1.1350 -0.1363 -0.5660
H 2.5628 4.0863 -3.4311
C 2.9869 2.9005 -1.5631
C 1.4846 1.0609 1.3984
O -2.1605 -3.5661 -1.0490
C -1.6460 -1.2915 -1.1310
H 3.4095 1.4322 0.7097
C 2.2093 3.5436 -2.5731
C -1.1029 -2.5151 0.8746
H -0.1803 -1.3753 2.4308
C -0.0124 1.1173 1.3360
H -1.1387 0.7846 -1.1331
H -0.3472 1.9623 0.7347
O 0.8275 2.6072 -1.0884
H -2.0613 -1.2917 -2.1284
C 2.3543 1.5845 0.5219
H -1.0831 -3.4255 1.4530
C -0.6299 1.2843 2.7083
C 0.9146 3.3345 -2.2351
H -0.0203 3.6208 -2.6798
C -1.6329 -2.4880 -0.4119
SMILES: COc1ccc([C@@H](C=O)/C=C\c2ccco2)cc1

30
C13H14O3
H 0.4854 0.4515 2.5546
C 0.9782 -1.2996 -0.2904
H 3.8488 -2.5180 3.5984
C -0.3459 0.8180 0.0612
O 2.9136 -3.3635 1.9505
C -4.0698 1.9824 -2.1670
H 2.1469 -3.0960 -0.4326
H 1.9010 -1.3269 3.4595
C 1.6535 -1.3338 2.4097
C -2.6483 1.7184 -2.5671
H -4.7507 1.5849 -2.9127
H 2.4082 -3.5025 3.9582
O -2.3404 1.1554 -3.5935
C -0.7265 3.2410 -2.3601
O -0.6021 4.3823 -1.9960
C -0.6863 1.0611 -1.2099
C 0.8462 -0.3229 1.8898
C 2.1232 -2.3308 1.5629
H 3.9116 -4.2857 3.4258
H -1.9919 2.7043 -0.7419
H 0.7196 -1.3100 -1.3401
H -4.2201 3.0568 -2.0519
C 1.7768 -2.3078 0.2071
C 3.2845 -3.4079 3.3149
H -0.7149 1.4915 0.8289
C 0.4966 -0.2780 0.5435
H -0.2329 2.8631 -3.2705
C -1.5615 2.2130 -1.6132
H -4.2634 1.5255 -1.1957
H -0.3392 0.4342 -2.0225
SMILES: COc1ccc(/C=C/[C@@H](C=O)C(C)=O)cc1

30
C13H14O3
O -2.4612 -1.2721 1.8241
H 1.1684 -0.7376 3.3155
H -1.5050 0.3169 -4.3282
C 1.9502 -0.1989 -2.4112
C 2.2011 -0.3732 -1.0645
H -0.9128 -1.2148 -0.0374
C -0.7922 -0.3782 -4.7745
H -1.3722 -0.9099 -2.4024
H -0.7118 -0.1822 -5.8382
C -0.3696 -0.7401 -2.0421
C 1.1764 -0.7086 -0.1664
H -1.7649 2.7040 2.4249
O 0.5059 -0.1889 -4.2443
C -0.5944 1.2103 3.3851
C -0.7972 2.6231 2.9222
C 1.5089 -0.8722 1.2552
H -0.0364 2.8764 2.1830
H -1.6151 -1.2840 3.6556
C 0.6568 -0.3776 -2.9084
C 0.7734 -0.5417 2.3263
C -0.5721 0.1338 2.3025
H -0.7506 3.3061 3.7642
C -0.1037 -0.9036 -0.6833
H 2.4929 -1.2825 1.4547
C -1.6438 -0.8932 2.6261
H 3.2082 -0.2389 -0.6915
H -0.7843 0.5551 1.3222
H 2.7384 0.0688 -3.1000
O -0.4567 0.9054 4.5484
H -1.1365 -1.4015 -4.6174
SMILES: COc1ccc(/C=C\[C@@H](C=O)C(C)=O)cc1

28
C12H12F2O2
C -0.3416 -0.6969 -1.8076
H -1.6964 3.3097 1.8017
F 0.1196 3.9920 2.2190
H -2.3722 -2.0583 -3.0684
H -1.0401 -0.2838 -2.5185
C 1.5110 -1.6926 0.0070
C -0.0180 -2.0500 -1.8172
C 1.8212 0.5386 1.0539
H -1.8402 -3.3619 -4.1523
H 1.1677 -3.5949 -0.9378
O -0.5470 -2.9618 -2.6722
C -0.2502 1.6812 1.9489
C -1.5175 -2.4930 -3.5890
H -0.3281 0.4193 3.7709
C -0.6579 3.0892 1.5705
C 1.2279 1.4389 1.8474
H 2.8929 0.4138 1.1644
C 0.2587 0.1487 -0.8751
C -0.7373 1.3542 3.3511
C 1.1758 -0.3323 0.0559
O -1.5200 2.0288 3.9711
H 2.2369 -2.0860 0.7067
H 1.8459 2.0147 2.5250
F -0.4629 3.2827 0.2365
H -1.0931 -1.7541 -4.2704
H -0.7796 0.9938 1.2823
H 0.0244 1.2040 -0.8969
C 0.9200 -2.5438 -0.9068
SMILES: COc1ccc(/C=C\[C@@H](C=O)C(F)F)cc1

29
C12H13NO3
C 0.0009 -1.1318 0.0616
H 0.3843 1.3703 1.1692
H -0.0051 -1.9986 -0.5917
O 0.7789 3.7897 -2.5521
H -0.2342 -0.5019 2.0684
C 0.8058 3.8416 -3.9659
N -1.8913 -2.2903 3.8636
C -1.7760 -2.8080 2.6166
C 0.5857 2.5720 -1.9859
C -0.2017 -1.3296 1.3695
H -2.7761 -2.4214 4.3214
H 0.4270 1.3749 -3.7737
H -0.3719 -3.4380 1.1698
C 0.5681 2.5498 -0.5868
H 0.1017 -0.7218 -2.5549
H 0.9737 4.8816 -4.2232
H 0.7096 3.4797 -0.0551
C 0.2324 0.1965 -1.9969
C 0.3826 1.3614 0.0881
C 0.4170 1.3886 -2.6953
H -0.1429 3.5092 -4.3900
O -2.7055 -3.2702 1.9855
H 1.7029 -3.2772 2.3269
C 0.8058 -2.9282 2.8644
H 1.6168 3.2314 -4.3667
C -0.3951 -2.6997 1.9707
H -1.0566 -2.1840 4.4175
C 0.2065 0.1542 -0.6060
O 0.8566 -2.7003 4.0512
SMILES: COc1ccc(/C=C/[C@@H](C=O)C(N)=O)cc1

29
C12H13NO3
C 1.9549 -1.3097 -0.6122
H -4.3895 0.7120 2.7039
H 4.4570 0.9383 -2.9525
C -4.7910 0.9467 1.7167
N 4.1625 0.4668 -2.1161
C -1.7853 1.1825 -0.2950
H -1.9413 2.1734 -0.6967
C -2.7385 0.6584 0.5801
H 2.6895 -2.0539 -0.8964
O 4.7662 -0.2301 0.4930
C -0.6750 0.4380 -0.6509
H -1.3455 -2.3753 1.1038
H 3.1852 -0.1911 1.7248
C 2.5084 0.0726 -0.3538
C 3.5798 -0.1121 0.6986
H -3.3057 -1.0640 1.7529
H 0.0369 0.8497 -1.3549
H 1.7246 0.6940 0.0769
O -3.7888 1.4701 0.8670
H 4.8447 0.1092 -1.4670
C -2.5790 -0.6298 1.0842
C -0.4844 -0.8528 -0.1344
O 2.1049 1.3979 -2.2907
C 2.9152 0.7324 -1.6719
C 0.6757 -1.6866 -0.4821
H 0.4648 -2.7398 -0.6351
H -5.2433 0.0515 1.2870
H -5.5421 1.7239 1.8073
C -1.4612 -1.3721 0.7134
SMILES: COc1ccc(/C=C\[C@@H](C=O)C(N)=O)cc1